Cube of single atoms of B and N, B11N7, computed

Start (Å):
B 1.40 0.04 0.08
B 3.03 0.01 -0.05
N 3.10 1.36 0.00
N 3.12 2.76 0.01
B 1.98 3.13 -0.06
B 0.44 3.21 0.08
B 0.02 2.09 0.04
N 0.05 0.09 2.37
B 2.12 0.05 3.25
N 3.19 0.51 3.18
B 3.16 1.99 3.06
N 2.83 3.13 3.19
B 1.31 3.26 3.09
B 0.04 3.02 3.15
N 0.04 1.53 3.27
B 3.10 -0.04 1.62
N 3.09 3.16 1.56
B 0.02 3.16 1.56

Relaxed: B11N7
Energy released: 671 kcal/mol, ±2%

Relaxed positions (Å):
B (1.38, 0.70, -0.54); B (2.56, -0.11, 0.26); N (2.73, 1.11, -0.36); N (3.26, 2.43, -0.20); B (2.09, 3.22, 0.31); B (0.45, 3.54, -0.06); B (0.49, 2.07, -0.48); N (0.64, 0.29, 3.92); B (1.93, -0.03, 3.21); N (2.92, 0.85, 2.70); B (3.04, 2.33, 2.55); N (2.77, 3.22, 3.64); B (1.49, 3.29, 3.61); B (0.16, 2.58, 2.92); N (0.23, 1.34, 3.46); B (2.74, -0.33, 1.89); N (3.10, 2.93, 1.24); B (0.07, 3.01, 1.32)

Heated to 2200 K, 1.5 ps at each temperature: B11N5 and N2

Snake of single atoms of H, H12

Start (Å):
H 0.06 -0.12 0.09
H 0.45 0.83 -0.10
H 1.32 1.24 -0.09
H 1.91 0.66 -0.07
H 2.55 -0.09 -0.03
H 3.15 -0.94 0.03
H 3.92 -1.10 -0.08
H 4.43 -0.51 -0.10
H 5.05 0.30 0.04
H 5.59 1.08 -0.02
H 6.43 1.16 -0.18
H 7.13 0.41 -0.09

Relaxed: 6 H2 (hydrogen)
Energy released: 236 kcal/mol, ±2%